# Length of the C=O bond by substituent, computed (gas phase)

{"substituent": "acetoxy", "molecule": "CC(=O)OCC(=O)OCF", "length_of_the_c_o_bond_angstrom": 1.194}
{"substituent": "methoxycarbonyl", "molecule": "COC(=O)CC(=O)OCF", "length_of_the_c_o_bond_angstrom": 1.196}
{"substituent": "cyclopropyl", "molecule": "O=C(CC1CC1)OCF", "length_of_the_c_o_bond_angstrom": 1.197}
{"substituent": "amino", "molecule": "NCC(=O)OCF", "length_of_the_c_o_bond_angstrom": 1.198}
{"substituent": "acetamido", "molecule": "CC(=O)NCC(=O)OCF", "length_of_the_c_o_bond_angstrom": 1.200}

{"substituent": "H", "molecule": "CNC(=O)COC(F)(F)F", "length_of_the_c_o_bond_angstrom": 1.218}
{"substituent": "2-thienyl", "molecule": "O=C(COC(F)(F)F)NCc1cccs1", "length_of_the_c_o_bond_angstrom": 1.218}
{"substituent": "4-methylphenyl", "molecule": "Cc1ccc(CNC(=O)COC(F)(F)F)cc1", "length_of_the_c_o_bond_angstrom": 1.219}
{"substituent": "acetyl", "molecule": "CC(=O)CNC(=O)COC(F)(F)F", "length_of_the_c_o_bond_angstrom": 1.219}
{"substituent": "aminomethyl", "molecule": "NCCNC(=O)COC(F)(F)F", "length_of_the_c_o_bond_angstrom": 1.220}